Enthalpies of isomers (computed, isolated molecules, 298.15 K):

C11H21N (±0.9 kJ/mol)

isomer,ΔH relative to the lowest isomer listed (kJ/mol)
C1CC[C@H]2CCNCC[C@@H]2CC1,0
C1CC[C@H]2CCNCC[C@H]2CC1,3

C7H10O3S (±0.9 kJ/mol)

isomer,ΔH relative to the lowest isomer listed (kJ/mol)
CS/C(O)=C/C(=O)C[C@H]1CO1,0
CS/C(O)=C\C(=O)C[C@H]1CO1,57

C10H13NO3 (±3 kJ/mol)

isomer,ΔH relative to the lowest isomer listed (kJ/mol)
COc1cccc(C(=O)OCCN)c1,0
CC(=O)[C@](N)(O)COc1ccccc1,4
NCCOC(=O)COc1ccccc1,14
CN(C)/C=C/C(=O)OCc1ccco1,94

C14H21N4O4P (±1.4 kJ/mol)

isomer,ΔH relative to the lowest isomer listed (kJ/mol)
C[P@](CC(=O)O[C@H](C=O)/N=C(\CO)n1cncn1)[C@@H]1C[C@H](C)C1,0
C[P@](CC(=O)O[C@H](C=O)/N=C(/CO)n1cncn1)[C@@H]1C[C@@H](C)C1,4
C[P@](CC(=O)O[C@H](C=O)/N=C(/CO)n1cncn1)[C@@H]1C[C@H](C)C1,5
C[P@](CC(=O)O[C@@H](C=O)/N=C(/CO)n1cncn1)[C@@H]1C[C@H](C)C1,11

C16H28N2 (±1.2 kJ/mol)

isomer,ΔH relative to the lowest isomer listed (kJ/mol)
C1C[C@H]2CC[C@H]3[C@H](C[C@H]3NC[C@@H]3CCNC3)[C@@H]2C1,0
C1C[C@H]2CC[C@H]3[C@@H](C[C@@H]3NC[C@H]3CCNC3)[C@H]2C1,21
C1C[C@H]2CC[C@H]3[C@@H](C[C@H]3NC[C@H]3CCNC3)[C@@H]2C1,25
C1C[C@H]2CC[C@@H]3[C@H](C[C@@H]3NC[C@@H]3CCNC3)[C@@H]2C1,63

C8H8O4 (±0.9 kJ/mol)

isomer,ΔH relative to the lowest isomer listed (kJ/mol)
O=C(O)[C@H](O)/C=C/c1ccco1,0
O=C(O)[C@H](O)/C=C\c1ccco1,9

C12H12O4 (±1.1 kJ/mol)

isomer,ΔH relative to the lowest isomer listed (kJ/mol)
CC(=O)Oc1cccc(/C=C/CC(=O)O)c1,0
CC(=O)Oc1cccc(/C=C\CC(=O)O)c1,1

C6H11F2NO (±0.8 kJ/mol)

isomer,ΔH relative to the lowest isomer listed (kJ/mol)
CN(C)C/C(O)=C/C(F)F,0
CN(C)C/C(O)=C\C(F)F,9